Calculated bonds broken and formed (gas phase, 298.15 K, bond dissociation enthalpies in kcal/mol, from a machine-learned potential, ±0.6 kcal/mol)

C#Cc1cccc(NC(=O)CC2CC2)c1 + S → C#CS + O=C(CC1CC1)Nc1ccccc1; broken C-C in C#Cc1cccc(NC(=O)CC2CC2)c1 139.6, S-H in S 90.9; formed C-S in C#CS 107.5, C-H in O=C(CC1CC1)Nc1ccccc1 112.5; ΔH 230.5 - 220.0 = 10.5 kcal/mol